# Computed conformers (gas phase, atoms numbered as in the SMILES, hydrogens last, ±0.004 eV)

## CC(=O)[C@]12CNCC[C@@H]1CSO2

conformer	shape	ΔE (eV)
1	C1-C2-C4-C5 -91°; C2 on C4 axial; O12 on C4 equatorial; C10 on C9 equatorial	0.000
2	C1-C2-C4-C5 -80°	0.226
3	C1-C2-C4-C5 -79°	0.247

## CC(=O)CC[C@H](C(=O)O)c1ccc(Cl)cc1

conformer	shape	ΔE (eV)
1	C1-C2-C4-C5 -169°; C2-C4-C5-C6 61°; C4-C5-C6-C7 171°; C5-C6-C7-O8 -31°; C6-C7-O9-H25 177°	0.000
2	C1-C2-C4-C5 -177°; C2-C4-C5-C6 -178°; C4-C5-C6-C7 -63°; C5-C6-C7-O8 -31°; C6-C7-O9-H25 176°	0.061
3	C1-C2-C4-C5 177°; C2-C4-C5-C6 178°; C4-C5-C6-C7 -179°; C5-C6-C7-O8 -38°; C6-C7-O9-H25 177°	0.070
4	C1-C2-C4-C5 164°; C2-C4-C5-C6 -66°; C4-C5-C6-C7 -56°; C5-C6-C7-O8 120°; C6-C7-O9-H25 -179°	0.072
5	C1-C2-C4-C5 -89°; C2-C4-C5-C6 180°; C4-C5-C6-C7 -65°; C5-C6-C7-O8 -30°; C6-C7-O9-H25 177°	0.089